## Computed bond dissociation enthalpies of COC1CCC(NO)C1 (gas phase, 298.15 K, machine-learned potential, ±0.02 eV)

bond	radicals formed	bond dissociation enthalpy (eV)
C-H	COC1[CH]C(NO)CC1 + [H]	4.312
C-H	COC1[CH]CC(NO)C1 + [H]	4.311
C-H	COC1C[CH]C(NO)C1 + [H]	4.231
C-H	[CH2]OC1CCC(NO)C1 + [H]	4.165
C-H	CO[C]1CCC(NO)C1 + [H]	4.162
C-H	COC1CC[C](NO)C1 + [H]	4.098
C-O	C[O] + ONC1C[CH]CC1	3.711
C-O	[CH3] + [O]C1CCC(NO)C1	3.608
N-H	COC1CCC([N]O)C1 + [H]	3.558
O-H	COC1CCC(N[O])C1 + [H]	3.246
C-N	COC1C[CH]CC1 + [NH]O	3.042
N-O	COC1CCC([NH])C1 + [OH]	2.822